Conformers of FC(F)(F)[C@@H]1C[C@@H]1/C=C\S, computed (isolated molecules, atoms numbered as in the SMILES, hydrogens last, ±0.004 eV):

conformer	shape	relative energy (eV)
1	F1-C2-C5-C6 25°; C6-C7-C8-C9 -170°; C8-C9-S10-H17 18°	0.000
2	F1-C2-C5-C6 26°; C6-C7-C8-C9 62°; C8-C9-S10-H17 178°	0.008
3	F1-C2-C5-C6 -95°; C6-C7-C8-C9 73°; C8-C9-S10-H17 -3°	0.013